Proton affinities, computed (gas phase, 298.15 K, machine-learned potential, ±0.02 eV)

O=C(OCF)C(O)Cc1ccccc1:

ion formed                  atom  proton affinity (eV)
OC(Cc1ccccc1)C(=[OH+])OCF   O     8.635
O=C(OCF)C([OH2+])Cc1ccccc1  O     8.507
O=C([OH+]CF)C(O)Cc1ccccc1   O     7.870

CCC(=O)C=CCCN:

ion formed          atom  proton affinity (eV)
CCC(=O)C=CCC[NH3+]  N     10.072
CCC(=[OH+])C=CCCN   O     9.105

COCNC(=O)OCSC:

ion formed         atom  proton affinity (eV)
COCNC(=[OH+])OCSC  O     9.159
COCNC(=O)OC[SH+]C  S     8.801